## Conformers of c1nn[nH]c1SC[C@@H]1CCC[C@@H]2NCO[C@@H]12, calculated (gas phase, atoms numbered as in the SMILES, hydrogens last, machine-learned potential, ±0.4 kJ/mol)

conformer	shape	ΔE (kJ/mol)
1	N4-C5-S6-C7 -50°; C5-S6-C7-C8 109°; S6-C7-C8-C9 64°; C7 on C8 equatorial; N13 on C12 equatorial; O15 on C16 equatorial; hydrogen bond N4-H···O15 1.81 Å	0.00
2	N4-C5-S6-C7 -47°; C5-S6-C7-C8 109°; S6-C7-C8-C9 63°; C7 on C8 equatorial; N13 on C12 equatorial; O15 on C16 equatorial; hydrogen bond N4-H···O15 1.84 Å	12.46
3	N4-C5-S6-C7 169°; C5-S6-C7-C8 -72°; S6-C7-C8-C9 -75°; C7 on C8 equatorial; N13 on C12 equatorial; O15 on C16 equatorial	18.64
4	N4-C5-S6-C7 -5°; C5-S6-C7-C8 -69°; S6-C7-C8-C9 -96°; C7 on C8 equatorial; N13 on C12 equatorial; O15 on C16 equatorial; hydrogen bond N4-H···O15 1.92 Å	19.26